Calculated geometry (gas phase, Å, at the energy minimum)

35
C10H16N4O4S
N -0.69 -1.21 -1.43
C 1.35 0.34 0.65
C 0.36 -2.17 -1.81
C -1.34 2.20 1.54
C -0.83 1.22 0.51
O 0.59 -0.63 1.20
H -2.00 2.82 4.00
C 2.71 0.38 0.48
H -1.44 1.29 -0.39
O -1.37 -2.70 0.47
H 1.79 -0.58 -2.19
C -0.79 -0.23 1.05
H -1.28 -0.35 2.01
N 2.51 2.46 -0.55
C -0.21 -3.40 -2.50
H 3.39 -0.39 0.80
H 0.85 -2.46 -0.88
H 2.17 -2.11 -2.99
H -0.32 2.75 4.58
H -0.92 -3.91 -1.85
C 1.36 -1.44 -2.70
H -2.41 2.02 1.73
S -1.57 -1.40 -0.08
H -1.27 -0.86 -2.19
N 1.18 2.47 -0.39
H 0.87 -1.09 -3.61
C -0.95 2.94 3.72
H 0.58 -4.09 -2.77
H -1.23 3.22 1.15
O -0.58 2.02 2.71
H -0.79 3.97 3.38
C 0.63 1.43 0.20
O -2.87 -0.87 -0.33
N 3.25 1.46 -0.13
H -0.73 -3.10 -3.42
SMILES: COC[C@H]1c2nnncc2O[C@@H]1S(=O)(=O)NC(C)C

35
C10H16FN5O2S
C 0.79 1.84 -2.41
H -4.15 -2.79 -0.63
N 1.47 -1.83 3.11
C 1.29 0.31 1.49
O -2.61 -1.94 -1.62
N 0.60 -1.88 2.07
H 3.11 2.07 0.82
N 2.13 0.37 2.50
H 2.44 4.27 -0.17
H -2.58 0.25 1.62
H 0.63 0.99 -1.77
N -1.39 0.07 0.00
C 0.49 -0.84 1.27
C 2.14 -0.73 3.25
C -1.24 -2.11 -1.94
H -1.08 -3.09 -2.40
C -3.10 -2.99 -0.80
N -1.75 0.69 1.23
H 0.48 -2.66 -0.61
H 0.94 1.52 -3.44
H 1.86 2.89 1.77
F 2.96 -0.68 4.27
H -1.03 -1.35 -2.70
C -0.32 -1.95 -0.76
C 1.83 3.38 -0.33
H -2.99 -3.95 -1.30
H -2.57 -3.02 0.16
H -2.17 -0.22 -0.57
H -0.08 2.50 -2.38
C 2.08 2.42 0.81
H -1.97 1.66 1.03
S 2.28 2.75 -1.96
H 0.79 3.69 -0.35
O 1.19 1.31 0.62
C -0.45 -0.95 0.13
SMILES: COC/C=C(\NN)c1nnc(F)nc1OCCSC

32
C12H16N2O2
O 1.57 1.36 -0.12
C -0.68 -2.30 -0.24
H 1.77 -3.75 0.12
H 0.11 3.97 3.11
H -2.13 0.99 0.76
C 1.70 -2.70 -1.75
O -1.00 3.01 1.64
N -2.40 -1.03 0.65
H 2.25 -1.25 -0.26
H -1.43 2.40 -0.85
H 1.46 -4.80 -1.26
H -1.48 3.31 3.58
C -0.39 0.04 -0.11
H -0.76 4.54 0.28
N -1.90 -2.21 0.30
C -0.26 -3.70 -0.60
C -0.93 3.82 2.79
C -0.39 2.60 -0.60
H -0.62 -4.37 0.18
H -1.38 4.80 2.61
C -0.31 3.57 0.56
H 2.75 -2.83 -2.03
H 1.12 -2.73 -2.67
H 1.72 -0.53 -1.75
H -0.80 -3.98 -1.51
C 1.23 -3.82 -0.83
C 0.15 -1.19 -0.47
C -1.68 0.06 0.44
H 0.74 3.74 0.82
C 0.36 1.32 -0.26
C 1.52 -1.35 -1.07
H 0.10 3.03 -1.47
SMILES: COCCC(=O)c1cnnc2c1CCCC2

39
C16H15ClF3NO3
O 1.44 1.05 -0.55
H 2.91 3.21 3.08
H -3.33 -0.43 -3.92
C -0.09 -0.51 -3.55
H 3.15 2.37 0.76
C -1.51 1.65 4.62
C 1.22 1.46 0.73
C -0.82 -1.83 -0.62
H -1.73 -1.37 -0.97
C -2.33 -0.80 -4.14
C 2.25 2.19 1.33
H 1.85 -0.08 -2.77
H -2.28 -1.87 -3.92
C 1.52 -1.77 -0.18
H 0.83 1.35 -3.00
C 0.05 1.20 1.44
Cl 0.40 -5.30 0.87
F -0.63 1.07 5.44
C -0.84 -3.13 -0.15
F -1.49 2.96 4.88
O -1.42 -0.08 -3.33
H -0.53 0.76 -1.08
H -0.77 0.63 1.04
C -0.06 1.69 2.74
C 0.94 2.41 3.35
F -2.72 1.19 4.92
H 2.46 -1.25 -0.16
C 0.83 0.31 -2.67
C 0.38 -1.12 -0.65
C 2.11 2.65 2.62
H -1.74 -3.72 -0.11
H -0.01 -1.58 -3.31
H 0.18 -0.38 -4.60
O -1.29 1.37 3.33
H -2.11 -0.65 -5.20
C 0.44 0.28 -1.20
H 0.85 2.78 4.36
C 0.38 -3.67 0.28
N 1.53 -3.02 0.28
SMILES: COCC[C@H](Oc1cccc(OC(F)(F)F)c1)c1ccc(Cl)nc1

34
C10H16BBrFNO4
H 1.19 0.83 2.20
H -0.04 -2.90 -0.66
H -2.04 -1.86 0.49
C 2.93 1.85 -1.25
C -1.03 0.06 0.51
H 3.03 1.97 -2.32
H 3.55 2.59 -0.74
H -1.33 -0.64 -2.22
Br 0.51 -1.89 1.95
C -1.35 -1.46 -1.50
H -2.98 0.01 3.29
C 0.94 -0.98 -0.71
O -2.60 -0.29 2.46
H 1.93 -1.41 -0.58
O 1.57 2.04 -0.93
H 0.33 2.46 0.60
H 1.01 -0.15 -1.41
C 1.32 2.03 0.46
B -1.64 0.50 1.92
C 0.43 -0.41 0.61
C 1.39 0.66 1.14
O 0.59 -2.39 -2.57
H -1.58 1.90 3.31
F -2.17 -2.45 -2.03
O -1.18 1.66 2.47
C 0.03 -2.03 -1.32
C -3.27 -0.43 -0.39
H 2.04 2.68 0.97
H -1.01 0.94 -0.14
H 3.28 0.85 -0.97
C -1.93 -0.99 -0.17
H 2.40 0.25 1.08
H 0.00 -3.04 -2.97
N -4.29 0.07 -0.58
SMILES: COCC[C@]1(Br)C[C@H](O)[C@@H](F)[C@H](C#N)[C@H]1B(O)O

34
C10H16BBrFNO4
H 0.48 -0.95 -0.93
N 3.64 0.16 -1.70
H 1.35 -1.05 3.11
O -0.78 2.07 -0.63
F 1.89 2.24 0.77
O 0.74 1.46 -2.28
C -2.21 -1.27 -0.72
H -2.89 -1.62 -3.23
C 2.94 0.07 -0.78
H 2.21 -1.03 0.80
C 2.16 1.01 1.36
H -0.89 2.80 -1.25
H -1.56 -0.61 -3.85
C 1.98 -0.08 0.32
H 3.18 1.04 1.74
H -2.47 -0.86 1.36
C 1.21 0.81 2.54
H -2.24 0.57 0.35
C -0.23 0.59 2.07
H -0.61 1.54 1.70
Br -0.03 -2.26 1.60
H -3.28 -1.48 -0.78
H -1.20 -2.13 -3.00
O 1.72 -0.20 3.38
C 0.54 -0.11 -0.23
C -1.91 -0.46 0.52
H 1.49 0.91 -2.52
C -1.87 -1.27 -3.04
B 0.15 1.19 -1.09
H 1.23 1.73 3.12
H -0.84 0.30 2.93
C -0.43 -0.40 0.92
O -1.81 -0.51 -1.85
H -1.68 -2.23 -0.71
SMILES: COCC[C@]1(Br)C[C@@H](O)[C@H](F)[C@H](C#N)[C@@H]1B(O)O